**Effects of one substituent, computed (gas phase, 298.15 K, machine-learned potential, ±0.5 kcal/mol)**

Bond dissociation enthalpy:

substituent	molecule	product	bond dissociation enthalpy (kcal/mol)
methyl	Cc1ccc(-c2ccccc2)[nH]1	Cc1c[c]c(-c2ccccc2)[nH]1 + [H]	119.0
hydroxy	Oc1ccc(-c2ccccc2)[nH]1	Oc1c[c]c(-c2ccccc2)[nH]1 + [H]	119.0
acetamido	CC(=O)Nc1ccc(-c2ccccc2)[nH]1	CC(=O)Nc1c[c]c(-c2ccccc2)[nH]1 + [H]	119.1
methoxy	COc1ccc(-c2ccccc2)[nH]1	COc1c[c]c(-c2ccccc2)[nH]1 + [H]	118.9
vinyl	C=Cc1ccc(-c2ccccc2)[nH]1	C=Cc1c[c]c(-c2ccccc2)[nH]1 + [H]	118.9

substituent	molecule	product	bond dissociation enthalpy (kcal/mol)
cyclopropyl	OCc1ccc(C2CC2)[nH]1	OCc1c[c]c(C2CC2)[nH]1 + [H]	119.3
benzyl	OCc1ccc(Cc2ccccc2)[nH]1	OCc1c[c]c(Cc2ccccc2)[nH]1 + [H]	119.3
tert-butyl	CC(C)(C)c1ccc(CO)[nH]1	CC(C)(C)c1[c]cc(CO)[nH]1 + [H]	118.9
H	OCc1ccc[nH]1	OCc1c[c]c[nH]1 + [H]	119.4
ethynyl	C#Cc1ccc(CO)[nH]1	C#Cc1[c]cc(CO)[nH]1 + [H]	120.1

Deprotonation enthalpy:

substituent	molecule	product	deprotonation enthalpy (kcal/mol)
benzyl	C=CN1CCC(Cc2ccccc2)CC1=O	C=CN1CCC(Cc2ccccc2)[CH-]C1=O	364.0
methoxy	C=CN1CCC(OC)CC1=O	C=CN1CCC(OC)[CH-]C1=O	359.7
mercapto	C=CN1CCC(S)CC1=O	C=CN1CCC(S)[CH-]C1=O	357.4
acetyl	C=CN1CCC(C(C)=O)CC1=O	C=CN1CCC(C(C)=O)[CH-]C1=O	358.8
acetamido	C=CN1CCC(NC(C)=O)CC1=O	C=CN1CCC(NC(C)=O)[CH-]C1=O	355.8